## Computed binding of pairs of molecules (gas phase, best geometry found, against the relaxed molecules far apart, from a machine-learned potential, ±0.4 kJ/mol)

{"pair": "[NH4+] with S", "energy_gained_on_contact_kj_per_mol": 55, "closest_contact": "H···S 2.22 Å"}
{"pair": "CS(C)=O with C#C", "energy_gained_on_contact_kj_per_mol": 22, "closest_contact": "O···H 2.13 Å"}
{"pair": "NCC([SiH3])=C=O with Nc1ccccc1", "energy_gained_on_contact_kj_per_mol": 26, "closest_contact": "H···C 2.74 Å"}
{"pair": "c1cc[nH]c1 with Oc1ccccc1", "energy_gained_on_contact_kj_per_mol": 28, "closest_contact": "C···H 2.33 Å"}
{"pair": "C=C[C@@H](C)F with Cl", "energy_gained_on_contact_kj_per_mol": 19, "closest_contact": "F···H 1.93 Å"}
{"pair": "[SiH3]n1cccc1 with CNC", "energy_gained_on_contact_kj_per_mol": 28, "closest_contact": "H···H 2.52 Å"}

8
[NH4+] and S, energy gained on contact 55 kJ/mol
N -0.7218 0.4592 -0.9941
H -0.5697 1.4654 -0.9589
H -1.7141 0.2644 -0.8736
H -0.1751 -0.0116 -0.2336
H -0.4201 0.1056 -1.9002
S 0.9098 -1.1793 1.3090
H 0.5731 -0.4965 2.4102
H 2.1180 -0.6073 1.2412

14
CS(C)=O and C#C, energy gained on contact 22 kJ/mol
C -1.3872 -0.3893 -1.0209
S -1.4010 1.1099 -0.0339
C 0.2227 1.6898 -0.5328
O -1.2832 0.6860 1.3863
H -2.3073 -0.9227 -0.7975
H -1.3582 -0.1227 -2.0762
H -0.5242 -0.9908 -0.7412
H 0.9616 0.9256 -0.2989
H 0.4213 2.5943 0.0362
H 0.2104 1.9145 -1.5980
C 1.1468 -1.2818 1.5863
C 2.0828 -1.9699 1.2658
H 0.3084 -0.6601 1.8262
H 2.9072 -2.5827 0.9985